## Reaction energies (computed, gas phase, 298.15 K, from a machine-learned potential, ±0.03 eV)

reaction: ΔH (eV); Gibbs energy of reaction (eV)
O=S(CCl)N1CCCO1 + Cl -> CS(=O)N1CCCO1 + ClCl: 1.031; 1.010
CS(=O)N1OCCC1Cl + Cl -> CS(=O)N1CCCO1 + ClCl: 1.270; 1.255